Electron affinities of radicals (calculated, gas phase, 298.15 K, ±0.5 kcal/mol):

radical: anion | electron affinity (kcal/mol)
[CH2]C(=O)CCC(S)CN: [CH2-]C(=O)CCC(S)CN | 51.9
CC(=O)[CH]CC(S)CN: CC(=O)[CH-]CC(S)CN | 49.7
CC(=O)CCC([S])CN: CC(=O)CCC([S-])CN | 60.1
C[N]C1(C(=O)c2ccsn2)CNCNC1: C[N-]C1(C(=O)c2ccsn2)CNCNC1 | 38.6
CNC1(C(=O)c2ccsn2)C[N]CNC1: CNC1(C(=O)c2ccsn2)C[N-]CNC1 | 34.0